Conformers, computed (isolated molecules, atoms numbered as in the SMILES, hydrogens last, from a machine-learned potential, ±0.1 kcal/mol):

CN(c1nccs1)[C@@H]1CO[C@@H]2CCCC[C@H]12:

conformer  shape                                                                       relative energy (kcal/mol)
1          C1-N2-C3-N4 170°; C1-N2-C8-C9 45°; O10 on C11 axial; C8 on C16 equatorial   0.00
2          C1-N2-C3-N4 -9°; C1-N2-C8-C9 46°; O10 on C11 axial; C8 on C16 equatorial    0.45
3          C1-N2-C3-N4 152°; C1-N2-C8-C9 169°; O10 on C11 axial; C8 on C16 equatorial  0.51
4          C1-N2-C3-N4 -4°; C1-N2-C8-C9 28°; O10 on C11 axial; C8 on C16 equatorial    0.65
5          C1-N2-C3-N4 172°; C1-N2-C8-C9 40°                                           1.20

O=CCOC(=O)CCl:

conformer  shape                                                                 relative energy (kcal/mol)
1          O1-C2-C3-O4 -1°; C2-C3-O4-C5 -74°; C3-O4-C5-O6 -4°; O4-C5-C7-Cl8 70°  0.00
2          O1-C2-C3-O4 -2°; C2-C3-O4-C5 74°; C3-O4-C5-O6 6°; O4-C5-C7-Cl8 41°    0.82
3          O1-C2-C3-O4 179°; C2-C3-O4-C5 -72°; C3-O4-C5-O6 3°; O4-C5-C7-Cl8 54°  0.86
4          O1-C2-C3-O4 166°; C2-C3-O4-C5 167°; C3-O4-C5-O6 2°; O4-C5-C7-Cl8 64°  1.35
5          O1-C2-C3-O4 0°; C2-C3-O4-C5 179°; C3-O4-C5-O6 0°; O4-C5-C7-Cl8 -179°  1.75

C#Cc1cccc(NS(=O)(=O)[C@@H]2CCCNCC2)c1:

conformer  shape                                                     relative energy (kcal/mol)
1          C6-C7-N8-S9 -47°; C7-N8-S9-O10 -168°; N8-S9-C12-C13 -62°  0.00
2          C6-C7-N8-S9 -51°; C7-N8-S9-O10 -179°; N8-S9-C12-C13 70°   0.68
3          C6-C7-N8-S9 -51°; C7-N8-S9-O10 -167°; N8-S9-C12-C13 -60°  0.80
4          C6-C7-N8-S9 -49°; C7-N8-S9-O10 -167°; N8-S9-C12-C13 -59°  0.81
5          C6-C7-N8-S9 11°; C7-N8-S9-O10 18°; N8-S9-C12-C13 -174°    2.14

O=C(Nc1nccc2ccncc12)[C@@H]1CCC[C@H]2CCCC[C@@H]21:

conformer  shape                                                   relative energy (kcal/mol)
1          O1-C2-N3-C4 22°; C2-N3-C4-N5 122°; O1-C2-C14-C15 27°    0.00
2          O1-C2-N3-C4 21°; C2-N3-C4-N5 121°; O1-C2-C14-C15 22°    0.00
3          O1-C2-N3-C4 11°; C2-N3-C4-N5 126°; O1-C2-C14-C15 84°    0.36
4          O1-C2-N3-C4 -15°; C2-N3-C4-N5 -129°; O1-C2-C14-C15 28°  0.37
5          O1-C2-N3-C4 172°; C2-N3-C4-N5 -6°; O1-C2-C14-C15 29°    0.89

O=C(Nc1nccc2ccncc12)[C@@H]1CCC[C@H]2CCCC[C@H]21:

conformer  shape                                                                                                                                                          relative energy (kcal/mol)
1          O1-C2-N3-C4 16°; C2-N3-C4-N5 125°; O1-C2-C14-C15 57°; C2 on C14 equatorial; C19 on C18 axial; C22 on C23 equatorial; C17 on C18 equatorial; C14 on C23 axial   0.00
2          O1-C2-N3-C4 -167°; C2-N3-C4-N5 24°; O1-C2-C14-C15 71°; C2 on C14 equatorial; C19 on C18 axial; C22 on C23 equatorial; C17 on C18 equatorial; C14 on C23 axial  1.11
3          O1-C2-N3-C4 10°; C2-N3-C4-N5 38°; O1-C2-C14-C15 52°; C2 on C14 equatorial; C19 on C18 axial; C22 on C23 equatorial; C17 on C18 equatorial; C14 on C23 axial    4.73
4          O1-C2-N3-C4 5°; C2-N3-C4-N5 48°; O1-C2-C14-C15 62°; C2 on C14 equatorial; C19 on C18 axial; C22 on C23 equatorial; C17 on C18 equatorial; C14 on C23 axial     4.76
5          O1-C2-N3-C4 176°; C2-N3-C4-N5 -11°; O1-C2-C14-C15 108°                                                                                                         7.09

CC[SiH2]OCC(=O)O:

conformer  shape                                                                                                                          relative energy (kcal/mol)
1          C1-C2-Si3-O4 55°; C2-Si3-O4-C5 115°; Si3-O4-C5-C6 -63°; O4-C5-C6-O7 10°; C5-C6-O8-H18 -178°                                    0.00
2          C1-C2-Si3-O4 -63°; C2-Si3-O4-C5 141°; Si3-O4-C5-C6 -75°; O4-C5-C6-O7 6°; C5-C6-O8-H18 -179°                                    0.45
3          C1-C2-Si3-O4 180°; C2-Si3-O4-C5 -179°; Si3-O4-C5-C6 -179°; O4-C5-C6-O7 -180°; C5-C6-O8-H18 0°; hydrogen bond O8-H···O4 1.92 Å  0.59
4          C1-C2-Si3-O4 56°; C2-Si3-O4-C5 61°; Si3-O4-C5-C6 179°; O4-C5-C6-O7 180°; C5-C6-O8-H18 0°; hydrogen bond O8-H···O4 1.92 Å       0.63
5          C1-C2-Si3-O4 178°; C2-Si3-O4-C5 65°; Si3-O4-C5-C6 174°; O4-C5-C6-O7 178°; C5-C6-O8-H18 1°; hydrogen bond O8-H···O4 1.92 Å      0.90